Computed vibrations (gas phase, harmonic):

C=C[C@@H]1C[C@H](C2CC2)CCC1=O, C11H16O

Frequencies (harmonic, cm-1): 60, 62, 78, 106, 157, 162, 232, 264, 301, 336, 362, 424, 459, 470, 498, 573, 655, 719, 770, 784, 832, 843, 872, 893, 918, 936, 943, 986, 989, 1006, 1015, 1048, 1058, 1075, 1082, 1110, 1126, 1138, 1145, 1190, 1200, 1204, 1224, 1252, 1262, 1282, 1305, 1316, 1322, 1345, 1366, 1381, 1383, 1437, 1467, 1474, 1479, 1491, 1505, 1519, 1696, 1771, 2984, 3012, 3022, 3024, 3034, 3083, 3086, 3119, 3139, 3141, 3141, 3145, 3168, 3226, 3236, 3239
Zero-point energy: 6.705 eV
Entropy at 298.15 K (vibrations below 60 cm^-1 counted as 60): 451.1 J/(mol K)
Rotational constants (GHz): 1.568, 0.575, 0.448

C=C[C@@H]1C[C@@H](C=O)CCC1=O, C9H12O2

Frequencies (harmonic, cm-1): 63, 70, 76, 129, 167, 229, 256, 286, 332, 365, 427, 440, 550, 579, 654, 656, 751, 766, 800, 850, 913, 941, 946, 969, 987, 1013, 1015, 1052, 1095, 1116, 1148, 1158, 1191, 1219, 1249, 1292, 1316, 1318, 1329, 1344, 1378, 1383, 1391, 1421, 1468, 1484, 1490, 1501, 1697, 1773, 1779, 2906, 3011, 3013, 3039, 3049, 3056, 3084, 3108, 3128, 3142, 3171, 3238
Zero-point energy: 5.255 eV
Entropy at 298.15 K (vibrations below 60 cm^-1 counted as 60): 428.0 J/(mol K)
Rotational constants (GHz): 1.635, 0.868, 0.684

C=C[C@@H]1C[C@@H](CC)CCC1=O, C10H16O

Frequencies (harmonic, cm-1): 52, 83, 93, 130, 170, 203, 233, 253, 294, 349, 404, 422, 437, 458, 505, 594, 681, 729, 759, 771, 823, 869, 921, 936, 940, 964, 982, 1028, 1032, 1038, 1070, 1089, 1123, 1134, 1159, 1176, 1211, 1267, 1273, 1277, 1308, 1323, 1327, 1337, 1355, 1367, 1377, 1402, 1408, 1418, 1452, 1472, 1490, 1498, 1506, 1510, 1516, 1685, 1769, 3011, 3016, 3018, 3028, 3031, 3036, 3050, 3059, 3077, 3084, 3109, 3119, 3119, 3144, 3156, 3240
Zero-point energy: 6.555 eV
Entropy at 298.15 K (vibrations below 60 cm^-1 counted as 60): 437.1 J/(mol K)
Rotational constants (GHz): 1.569, 0.832, 0.637

C=C[C@@H]1C[C@@H](CN)CCC1=O, C9H15NO

Frequencies (harmonic, cm-1): 52, 85, 112, 130, 178, 200, 229, 242, 301, 354, 412, 424, 438, 487, 508, 592, 681, 733, 760, 813, 842, 870, 924, 940, 946, 971, 1004, 1016, 1032, 1041, 1078, 1092, 1124, 1152, 1159, 1169, 1223, 1270, 1276, 1295, 1320, 1322, 1336, 1339, 1354, 1366, 1394, 1407, 1429, 1452, 1472, 1497, 1512, 1516, 1660, 1684, 1769, 2982, 3008, 3017, 3025, 3029, 3049, 3058, 3075, 3103, 3119, 3142, 3153, 3239, 3506, 3592
Zero-point energy: 6.266 eV
Entropy at 298.15 K (vibrations below 60 cm^-1 counted as 60): 434.3 J/(mol K)
Rotational constants (GHz): 1.577, 0.840, 0.639

C=C[C@@H]1C[C@H](CO)CCC1=O, C9H14O2

Frequencies (harmonic, cm-1): 64, 71, 81, 137, 160, 219, 232, 253, 274, 324, 372, 405, 452, 468, 539, 576, 660, 725, 772, 839, 860, 920, 937, 966, 989, 1004, 1015, 1035, 1076, 1083, 1106, 1122, 1135, 1174, 1195, 1228, 1245, 1270, 1285, 1286, 1318, 1324, 1338, 1348, 1371, 1389, 1408, 1459, 1468, 1480, 1493, 1508, 1526, 1697, 1771, 2993, 3008, 3013, 3022, 3025, 3037, 3041, 3078, 3110, 3122, 3142, 3170, 3236, 3862
Zero-point energy: 5.909 eV
Entropy at 298.15 K (vibrations below 60 cm^-1 counted as 60): 439.4 J/(mol K)
Rotational constants (GHz): 1.882, 0.672, 0.530

C=C[C@@H]1C[C@@H](N)CCC1=O, C8H13NO

Frequencies (harmonic, cm-1): 71, 73, 113, 199, 230, 254, 284, 319, 379, 409, 432, 477, 566, 625, 662, 730, 774, 834, 850, 901, 925, 937, 956, 996, 1016, 1025, 1055, 1073, 1106, 1126, 1152, 1180, 1223, 1239, 1270, 1293, 1319, 1338, 1352, 1382, 1386, 1400, 1417, 1467, 1475, 1489, 1500, 1658, 1696, 1770, 2979, 3029, 3038, 3048, 3057, 3077, 3082, 3128, 3142, 3166, 3236, 3496, 3581
Zero-point energy: 5.484 eV
Entropy at 298.15 K (vibrations below 60 cm^-1 counted as 60): 407.7 J/(mol K)
Rotational constants (GHz): 1.932, 1.107, 0.809